# Tautomeric equilibria, computed (gas phase, 298.15 K, from a machine-learned potential, ±0.3 kcal/mol)

tautomer A: tautomer B | ΔH (A to B) (kcal/mol) | ΔG (A to B) (kcal/mol)
NC(=C(O)O)C1CO1: NC(C(=O)O)C1CO1 | -18.8 | -18.3
NC(=C1CO1)C(O)O: NC(C(=O)O)C1CO1 | -31.8 | -30.8
N=C(C(O)O)C1CO1: NC(C(=O)O)C1CO1 | -19.0 | -18.3
N=C(C(O)O)[N+](=O)[O-]: NC(C(=O)O)[N+](=O)[O-] | -22.8 | -22.8
NC(=C(O)O)[N+](=O)[O-]: NC(C(=O)O)[N+](=O)[O-] | -8.1 | -9.5
NC(C(=O)O)=[N+]([O-])O: NC(C(=O)O)[N+](=O)[O-] | -5.1 | -6.2
NC(C=O)C(O)O: NC(CO)C(=O)O | -14.5 | -14.3
N=C(CO)C(O)O: NC(CO)C(=O)O | -21.0 | -20.1
NC(CO)=C(O)O: NC(CO)C(=O)O | -21.9 | -21.3
NC(=CO)C(O)O: NC(CO)C(=O)O | -21.5 | -20.6
NC(Cl)=C(O)O: NC(Cl)C(=O)O | -21.6 | -21.8
N=C(Cl)C(O)O: NC(Cl)C(=O)O | -22.2 | -22.0
NC(F)=C(O)O: NC(F)C(=O)O | -27.2 | -27.0
N=C(F)C(O)O: NC(F)C(=O)O | -17.4 | -17.3
N=C(N)C(O)O: NC(N)C(=O)O | -9.5 | -9.2
NC(N)=C(O)O: NC(N)C(=O)O | -22.7 | -21.9
N=C(S)C(O)O: NC(S)C(=O)O | -16.0 | -16.2
NC(S)=C(O)O: NC(S)C(=O)O | -16.9 | -17.5
NC(=S)C(O)O: NC(S)C(=O)O | -6.5 | -6.9
NNC(F)=C(O)O: NNC(F)C(=O)O | -27.3 | -26.5